# Calculated electron affinities of radicals (isolated molecules, 298.15 K, ±0.6 kcal/mol)

{"radical": "CN(C)C1CCCC(c2ccccc2)[N]1", "anion": "CN(C)C1CCCC(c2ccccc2)[N-]1", "electron_affinity_kcal_per_mol": 31.1}
{"radical": "COC(=O)C1CCCC(C(=O)OC)[N]1", "anion": "COC(=O)C1CCCC(C(=O)OC)[N-]1", "electron_affinity_kcal_per_mol": 35.3}
{"radical": "COC(=O)C1CCCC(C(C)(C)C)[N]1", "anion": "COC(=O)C1CCCC(C(C)(C)C)[N-]1", "electron_affinity_kcal_per_mol": 30.3}
{"radical": "COC(=O)C1CCCC(C([NH])=O)N1", "anion": "COC(=O)C1CCCC(C([NH-])=O)N1", "electron_affinity_kcal_per_mol": 71.2}
{"radical": "COC(=O)C1CCCC(C(N)=O)[N]1", "anion": "COC(=O)C1CCCC(C(N)=O)[N-]1", "electron_affinity_kcal_per_mol": 40.6}
{"radical": "COC(=O)C1CCCC(C[NH])N1", "anion": "COC(=O)C1CCCC(C[NH-])N1", "electron_affinity_kcal_per_mol": 24.8}
{"radical": "COC(=O)C1CCCC(CN)[N]1", "anion": "COC(=O)C1CCCC(CN)[N-]1", "electron_affinity_kcal_per_mol": 31.9}
{"radical": "COC(=O)C1CCCC(C[O])N1", "anion": "COC(=O)C1CCCC(C[O-])N1", "electron_affinity_kcal_per_mol": 50.1}
{"radical": "COC(=O)C1CCCC(CO)[N]1", "anion": "COC(=O)C1CCCC(CO)[N-]1", "electron_affinity_kcal_per_mol": 38.5}
{"radical": "COC(=O)C1CCCC(N(C)C)[N]1", "anion": "COC(=O)C1CCCC(N(C)C)[N-]1", "electron_affinity_kcal_per_mol": 31.6}
{"radical": "COC(=O)C1CCCC([O])N1", "anion": "COC(=O)C1CCCC([O-])N1", "electron_affinity_kcal_per_mol": 52.7}
{"radical": "COC(=O)C1CCCC(O)[N]1", "anion": "COC(=O)C1CCCC(O)[N-]1", "electron_affinity_kcal_per_mol": 35.3}
{"radical": "[CH2]C(=O)OC1CCCC(C(=O)OC)N1", "anion": "[CH2-]C(=O)OC1CCCC(C(=O)OC)N1", "electron_affinity_kcal_per_mol": 49.8}
{"radical": "COC(=O)C1CCC[C](S(C)(=O)=O)N1", "anion": "COC(=O)C1CCC[C-](S(C)(=O)=O)N1", "electron_affinity_kcal_per_mol": 33.4}
{"radical": "[CH2]S(=O)(=O)C1CCCC(C(=O)OC)N1", "anion": "[CH2-]S(=O)(=O)C1CCCC(C(=O)OC)N1", "electron_affinity_kcal_per_mol": 53.2}